**Bond dissociation enthalpies, computed (gas phase, 298.15 K, ±0.02 eV)**

**O=C(O)CCCCCl**

bond	radicals formed	bond dissociation enthalpy (eV)
C-O	O=[C]CCCCCl + [OH] (hydroxyl radical)	4.758
C-C	O=[C]O + [CH2]CCCCl	4.049
C-C	[CH2]C(=O)O + [CH2]CCCl	3.760
C-C	[CH2]CC(=O)O + [CH2]CCl	3.887
C-C	[CH2]CCC(=O)O + [CH2]Cl	3.864
C-Cl	[CH2]CCCC(=O)O + [Cl] (chlorine atom)	3.700
O-H	[O]C(=O)CCCCCl + [H] (hydrogen atom)	4.774
C-H	O=C(O)[CH]CCCCl + [H] (hydrogen atom)	4.091
C-H	O=C(O)C[CH]CCCl + [H] (hydrogen atom)	4.361
C-H	O=C(O)CC[CH]CCl + [H] (hydrogen atom)	4.263
C-H	O=C(O)CCC[CH]Cl + [H] (hydrogen atom)	4.225

**O=C(O)CCCC[N+](=O)[O-]**

bond	radicals formed	bond dissociation enthalpy (eV)
C-O	O=[C]CCCC[N+](=O)[O-] + [OH] (hydroxyl radical)	4.769
C-C	O=[C]O + [CH2]CCC[N+](=O)[O-]	4.057
C-C	[CH2]C(=O)O + [CH2]CC[N+](=O)[O-]	3.771
C-C	[CH2]CC(=O)O + [CH2]C[N+](=O)[O-]	3.966
C-C	[CH2]CCC(=O)O + [CH2][N+](=O)[O-]	3.963
O-H	[O]C(=O)CCCC[N+](=O)[O-] + [H] (hydrogen atom)	4.787
C-H	O=C(O)[CH]CCC[N+](=O)[O-] + [H] (hydrogen atom)	4.104
C-H	O=C(O)C[CH]CC[N+](=O)[O-] + [H] (hydrogen atom)	4.342
C-H	O=C(O)CC[CH]C[N+](=O)[O-] + [H] (hydrogen atom)	4.321
C-H	O=C(O)CCC[CH][N+](=O)[O-] + [H] (hydrogen atom)	4.189
C-N	[CH2]CCCC(=O)O + O=[N+][O-]	2.717

**O=C(O)CCCF**

bond	radicals formed	bond dissociation enthalpy (eV)
C-O	O=[C]CCCF + [OH] (hydroxyl radical)	4.764
C-C	O=[C]O + [CH2]CCF	4.066
C-C	[CH2]C(=O)O + [CH2]CF	3.800
C-C	[CH2]CC(=O)O + [CH2]F	4.019
C-F	[CH2]CCC(=O)O + [F] (fluorine atom)	4.933
O-H	[O]C(=O)CCCF + [H] (hydrogen atom)	4.784
C-H	O=C(O)[CH]CCF + [H] (hydrogen atom)	4.122
C-H	O=C(O)C[CH]CF + [H] (hydrogen atom)	4.378
C-H	O=C(O)CC[CH]F + [H] (hydrogen atom)	4.339

**O=C(O)CCCOS(=O)(=O)O**

bond	radicals formed	bond dissociation enthalpy (eV)
C-O	O=[C]CCCOS(=O)(=O)O + [OH] (hydroxyl radical)	4.912
C-C	O=[C]O + [CH2]CCOS(=O)(=O)O	4.250
C-C	[CH2]C(=O)O + [CH2]COS(=O)(=O)O	3.993
C-C	[CH2]CC(=O)O + [CH2]OS(=O)(=O)O	4.213
C-O	[CH2]CCC(=O)O + [O]S(=O)(=O)O	4.155
O-S	[O]CCCC(=O)O + O=[S](=O)O	3.853
O-S	O=C(O)CCCO[S](=O)=O + [OH] (hydroxyl radical)	4.233
O-H	[O]C(=O)CCCOS(=O)(=O)O + [H] (hydrogen atom)	4.897
C-H	O=C(O)[CH]CCOS(=O)(=O)O + [H] (hydrogen atom)	4.330
C-H	O=C(O)C[CH]COS(=O)(=O)O + [H] (hydrogen atom)	4.374
C-H	O=C(O)CC[CH]OS(=O)(=O)O + [H] (hydrogen atom)	4.312
O-H	[O]S(=O)(=O)OCCCC(=O)O + [H] (hydrogen atom)	4.899

**O=CCCCBr**

bond	radicals formed	bond dissociation enthalpy (eV)
C-C	[CH]=O (formyl radical) + [CH2]CCBr	3.670
C-C	[CH2]C=O + [CH2]CBr	3.534
C-C	[CH2]CC=O + [CH2]Br	3.920
C-Br	[CH2]CCC=O + [Br] (bromine atom)	3.122
C-H	O=[C]CCCBr + [H] (hydrogen atom)	3.896
C-H	O=C[CH]CCBr + [H] (hydrogen atom)	3.987
C-H	O=CC[CH]CBr + [H] (hydrogen atom)	4.220
C-H	O=CCC[CH]Br + [H] (hydrogen atom)	4.298

**O=CCCCC(F)F**

bond	radicals formed	bond dissociation enthalpy (eV)
C-C	[CH]=O (formyl radical) + [CH2]CCC(F)F	3.636
C-C	[CH2]C=O + [CH2]CC(F)F	3.598
C-C	[CH2]CC=O + [CH2]C(F)F	3.985
C-C	[CH2]CCC=O + F[CH]F	4.167
C-F	O=CCCC[CH]F + [F] (fluorine atom)	5.257
C-H	O=[C]CCCC(F)F + [H] (hydrogen atom)	3.890
C-H	O=C[CH]CCC(F)F + [H] (hydrogen atom)	3.962
C-H	O=CC[CH]CC(F)F + [H] (hydrogen atom)	4.320
C-H	O=CCC[CH]C(F)F + [H] (hydrogen atom)	4.383
C-H	O=CCCC[C](F)F + [H] (hydrogen atom)	4.399